Geometry and vibrations, computed (gas phase, Å, at the energy minimum)

CN(C)[C@@]1(C#N)NCC[C@@H]1OC(F)(F)F, C8H12F3N3O:

Harmonic vibrations (cm^-1): 26, 47, 57, 76, 99, 127, 146, 168, 209, 224, 232, 268, 321, 350, 382, 434, 458, 469, 484, 520, 567, 614, 632, 642, 676, 752, 771, 808, 850, 900, 932, 952, 1002, 1010, 1061, 1067, 1087, 1096, 1127, 1144, 1170, 1189, 1198, 1239, 1260, 1265, 1279, 1294, 1309, 1324, 1340, 1372, 1410, 1444, 1469, 1480, 1481, 1498, 1505, 1516, 1519, 1529, 2281, 2982, 2986, 3080, 3093, 3103, 3104, 3126, 3140, 3151, 3163, 3171, 3540
Zero-point energy: 5.753 eV
Entropy at 298.15 K (vibrations below 60 cm^-1 counted as 60): 510.5 J/(mol K)
Rotational constants (GHz): 0.998, 0.442, 0.394

27
C8H12F3N3O
C -0.61 0.62 2.63
N -0.65 -0.16 1.40
C -2.03 -0.56 1.12
C -0.03 0.54 0.28
C -0.78 1.76 -0.10
N -1.44 2.68 -0.34
N 1.34 0.89 0.65
C 2.12 -0.36 0.50
C 1.31 -1.30 -0.43
C 0.16 -0.44 -0.90
O 0.58 0.38 -2.01
C 0.10 0.02 -3.20
F 0.44 -1.23 -3.53
F -1.23 0.08 -3.26
F 0.60 0.84 -4.11
H -0.98 -0.01 3.44
H -1.23 1.52 2.57
H 0.41 0.91 2.84
H -2.69 0.30 0.94
H -2.40 -1.09 1.99
H -2.09 -1.23 0.27
H 1.67 1.58 -0.01
H 2.26 -0.81 1.48
H 3.10 -0.12 0.10
H 0.93 -2.15 0.13
H 1.89 -1.66 -1.27
H -0.74 -0.99 -1.18

CN(C)[C@@]1(C(=O)Nc2ccco2)CCC[C@@H]2CNCN[C@@H]21, C15H24N4O2:

Harmonic vibrations (cm^-1): 28, 50, 70, 79, 86, 124, 142, 168, 188, 206, 221, 228, 236, 248, 271, 314, 334, 342, 356, 363, 386, 394, 416, 431, 472, 482, 553, 561, 587, 606, 660, 665, 713, 723, 724, 751, 753, 792, 811, 825, 843, 868, 874, 889, 898, 910, 924, 928, 953, 962, 984, 1009, 1014, 1026, 1032, 1069, 1072, 1078, 1085, 1098, 1103, 1118, 1135, 1159, 1174, 1177, 1179, 1190, 1201, 1229, 1241, 1259, 1272, 1278, 1287, 1298, 1302, 1316, 1334, 1343, 1361, 1369, 1382, 1390, 1397, 1405, 1412, 1418, 1445, 1467, 1480, 1483, 1489, 1491, 1494, 1497, 1503, 1505, 1519, 1524, 1536, 1562, 1599, 1649, 1722, 2977, 3008, 3018, 3021, 3022, 3040, 3042, 3045, 3058, 3069, 3084, 3084, 3087, 3095, 3110, 3115, 3136, 3147, 3262, 3299, 3306, 3329, 3508, 3525
Zero-point energy: 10.722 eV
Entropy at 298.15 K (vibrations below 60 cm^-1 counted as 60): 579.2 J/(mol K)
Rotational constants (GHz): 0.488, 0.230, 0.179

45
C15H24N4O2
C 2.41 -1.41 1.76
N 1.63 -1.21 0.53
C 1.06 -2.49 0.15
C 0.65 -0.11 0.53
C -0.59 -0.55 1.35
O -0.45 -0.93 2.50
N -1.79 -0.57 0.70
C -2.97 -0.96 1.30
C -3.31 -1.49 2.50
C -4.73 -1.68 2.44
C -5.13 -1.24 1.22
O -4.05 -0.79 0.50
C 1.21 1.15 1.22
C 2.46 1.69 0.54
C 2.20 1.99 -0.93
C 1.65 0.77 -1.65
C 1.32 1.05 -3.12
N 0.16 1.91 -3.32
C -0.98 1.42 -2.57
N -0.76 1.15 -1.15
C 0.38 0.24 -0.96
H 2.93 -0.50 2.05
H 1.79 -1.74 2.59
H 3.16 -2.16 1.54
H 0.42 -2.91 0.94
H 1.87 -3.19 -0.03
H 0.47 -2.42 -0.76
H -1.84 -0.00 -0.15
H -2.64 -1.71 3.31
H -5.37 -2.08 3.20
H -6.08 -1.17 0.72
H 1.38 0.92 2.27
H 0.43 1.91 1.21
H 3.27 0.97 0.61
H 2.79 2.59 1.06
H 1.49 2.83 -1.01
H 3.11 2.32 -1.42
H 2.40 -0.02 -1.60
H 2.18 1.50 -3.62
H 1.11 0.10 -3.63
H 0.37 2.86 -3.04
H -1.80 2.13 -2.66
H -1.30 0.48 -3.02
H -0.58 2.03 -0.67
H 0.08 -0.68 -1.48

CN(C)[C@@]1(C(=O)O)C[C@](F)(S)Cc2ccccc2[C@@H]1B(O)O, C14H19BFNO4S:

Harmonic vibrations (cm^-1): 39, 53, 67, 80, 95, 107, 136, 148, 154, 177, 186, 193, 220, 231, 248, 254, 257, 263, 269, 306, 312, 329, 379, 391, 394, 412, 438, 454, 477, 491, 511, 531, 556, 590, 596, 626, 631, 651, 673, 695, 731, 751, 758, 774, 786, 823, 846, 861, 880, 895, 906, 936, 951, 963, 978, 995, 997, 1040, 1055, 1071, 1075, 1087, 1106, 1123, 1136, 1144, 1171, 1177, 1183, 1188, 1218, 1225, 1240, 1271, 1283, 1299, 1306, 1331, 1335, 1342, 1359, 1377, 1383, 1412, 1434, 1451, 1475, 1480, 1488, 1491, 1496, 1506, 1520, 1523, 1533, 1630, 1652, 1798, 2707, 2959, 2977, 3048, 3050, 3061, 3094, 3097, 3120, 3122, 3157, 3169, 3172, 3184, 3189, 3205, 3736, 3817, 3841
Zero-point energy: 8.901 eV
Entropy at 298.15 K (vibrations below 60 cm^-1 counted as 60): 619.3 J/(mol K)
Rotational constants (GHz): 0.307, 0.271, 0.227

41
C14H19BFNO4S
C 0.76 0.27 2.90
N -0.10 -0.05 1.77
C -1.39 -0.50 2.27
C -0.16 0.96 0.70
C -0.80 2.22 1.32
O -0.21 3.03 1.99
O -2.15 2.29 1.18
C 1.25 1.42 0.27
C 2.23 0.39 -0.29
F 2.55 -0.55 0.68
S 3.73 1.37 -0.66
C 1.78 -0.36 -1.53
C 0.66 -1.35 -1.33
C 0.91 -2.69 -1.65
C -0.09 -3.65 -1.59
C -1.37 -3.27 -1.21
C -1.62 -1.95 -0.86
C -0.62 -0.98 -0.90
C -0.99 0.43 -0.50
B -1.10 1.46 -1.73
O -0.57 1.14 -2.94
O -1.75 2.65 -1.62
H 0.81 -0.61 3.53
H 0.37 1.10 3.51
H 1.77 0.51 2.59
H -1.92 0.27 2.86
H -1.21 -1.35 2.92
H -2.03 -0.83 1.47
H -2.43 3.03 1.74
H 1.73 1.93 1.10
H 1.11 2.18 -0.51
H 4.40 0.36 -1.23
H 2.64 -0.90 -1.92
H 1.50 0.37 -2.29
H 1.90 -2.97 -1.96
H 0.13 -4.68 -1.85
H -2.17 -4.00 -1.16
H -2.62 -1.66 -0.56
H -2.02 0.38 -0.15
H -0.77 1.82 -3.59
H -2.16 2.76 -0.76

CN(C)[C@@]1(C(=O)O)O[C@@H](S)[C@@H]2CCN[C@@H]21, C9H16N2O3S:

Harmonic vibrations (cm^-1): 43, 80, 93, 101, 134, 163, 184, 199, 231, 250, 253, 264, 295, 322, 334, 356, 386, 398, 447, 530, 570, 611, 652, 690, 719, 738, 751, 786, 812, 867, 876, 914, 939, 960, 964, 973, 996, 1032, 1057, 1076, 1084, 1104, 1120, 1123, 1168, 1178, 1194, 1216, 1231, 1235, 1266, 1275, 1282, 1309, 1318, 1328, 1346, 1357, 1380, 1394, 1417, 1445, 1448, 1477, 1498, 1506, 1509, 1515, 1529, 1532, 1843, 2708, 2980, 2988, 2994, 3029, 3070, 3075, 3094, 3096, 3098, 3105, 3126, 3135, 3137, 3547, 3652
Zero-point energy: 7.036 eV
Entropy at 298.15 K (vibrations below 60 cm^-1 counted as 60): 501.6 J/(mol K)
Rotational constants (GHz): 0.686, 0.525, 0.404

31
C9H16N2O3S
C 1.95 1.33 2.09
N 0.87 0.40 1.79
C 1.36 -0.97 1.88
C 0.22 0.69 0.55
C -0.29 2.14 0.59
O -1.14 2.51 1.36
O 0.29 2.96 -0.29
O 1.12 0.56 -0.58
C 0.62 -0.37 -1.54
S 1.93 -1.41 -2.19
C -0.42 -1.23 -0.82
C -1.63 -1.59 -1.69
C -2.74 -0.66 -1.18
N -2.00 0.42 -0.52
C -0.95 -0.26 0.24
H 1.57 2.35 2.11
H 2.33 1.11 3.09
H 2.78 1.27 1.38
H 0.54 -1.68 1.81
H 1.82 -1.10 2.86
H 2.11 -1.21 1.11
H 0.90 2.41 -0.80
H 0.16 0.18 -2.36
H 2.50 -0.49 -2.97
H 0.06 -2.10 -0.37
H -1.41 -1.42 -2.74
H -1.91 -2.64 -1.58
H -3.36 -0.26 -1.98
H -3.39 -1.20 -0.48
H -2.58 0.99 0.08
H -1.31 -0.75 1.15